Electron affinities of radicals, calculated (gas phase, 298.15 K, from a machine-learned potential, ±0.6 kcal/mol)

| radical | anion | electron affinity (kcal/mol) |
| --- | --- | --- |
| O=Cc1cccc(C[CH]C(=O)O)c1 | O=Cc1cccc(C[CH-]C(=O)O)c1 | 50.3 |
| [CH2]S(=O)(=O)c1cc(N(C)C)cc(C(F)(F)F)c1 | [CH2-]S(=O)(=O)c1cc(N(C)C)cc(C(F)(F)F)c1 | 58.8 |
| O=Cc1cccc(S(=O)(=O)[N]CCO)c1 | O=Cc1cccc(S(=O)(=O)[N-]CCO)c1 | 84.7 |
| [O]C(=O)CCc1cccc(C=O)c1 | O=Cc1cccc(CCC(=O)[O-])c1 | 86.6 |